Computed positions (bohr), relaxed molecules. Atoms in the order of the SMILES, hydrogens last

**N#Cc1ccc([C@H]2CC[C@@H](C(F)F)C2)cc1**

atom,x (bohr),y (bohr),z (bohr)
N1,10.493,0.843,-5.671
C2,8.700,0.660,-4.430
C3,6.479,0.431,-2.893
C4,4.090,0.737,-3.973
C5,1.951,0.519,-2.477
C6,2.144,-0.006,0.105
C7,-0.180,-0.200,1.727
C8,-1.743,2.232,1.883
C9,-4.215,1.336,3.062
C10,-4.700,-1.277,1.856
C11,-6.648,-1.102,-0.210
F12,-6.961,-3.384,-1.351
F13,-5.881,0.537,-2.049
C14,-2.118,-2.177,0.831
C15,4.542,-0.306,1.151
C16,6.704,-0.091,-0.320
H17,3.927,1.140,-5.967
H18,0.110,0.762,-3.333
H19,0.418,-0.690,3.644
H20,-0.805,3.704,2.973
H21,-2.081,2.958,-0.017
H22,-5.774,2.649,2.759
H23,-3.975,1.118,5.097
H24,-5.462,-2.596,3.244
H25,-8.493,-0.466,0.449
H26,-1.640,-4.069,1.475
H27,-2.160,-2.230,-1.226
H28,4.724,-0.710,3.148
H29,8.555,-0.323,0.507

Bonds of each atom but hydrogen, with their lengths:
N1: C2 2.188
C2: N1 2.188, C3 2.711
C3: C2 2.711, C4 2.640, C16 2.635
C4: C3 2.640, C5 2.619, H17 2.041
C5: C4 2.619, C6 2.642, H18 2.045
C6: C5 2.642, C7 2.841, C15 2.633
C7: C6 2.841, C8 2.895, C14 2.910, H19 2.067
C8: C7 2.895, C9 2.882, H20 2.058, H21 2.062
C9: C8 2.882, C10 2.918, H22 2.061, H23 2.061
C10: C9 2.918, C11 2.845, C14 2.920, H24 2.061
C11: C10 2.845, F12 2.570, F13 2.580, H25 2.060
F12: C11 2.570
F13: C11 2.580
C14: C7 2.910, C10 2.920, H26 2.055, H27 2.058
C15: C6 2.633, C16 2.624, H28 2.046
C16: C3 2.635, C15 2.624, H29 2.041

Angles: N1–C2–C3 180°, C2–C3–C4 120°, C2–C3–C16 120°, C4–C3–C16 120°, C3–C4–C5 120°, C4–C5–C6 121°, C5–C6–C7 121°, C5–C6–C15 119°, C7–C6–C15 121°, C6–C7–C8 115°, C6–C7–C14 115°, C8–C7–C14 103°, C7–C8–C9 103°, C8–C9–C10 105°, C9–C10–C11 111°, C9–C10–C14 106°, C11–C10–C14 112°, C10–C11–F12 111°, C10–C11–F13 111°, F12–C11–F13 106°, C7–C14–C10 106°, C6–C15–C16 121°, C3–C16–C15 120°

**O=C(Cc1ccncc1)SCc1ccccc1**

atom,x (bohr),y (bohr),z (bohr)
O1,2.147,4.067,0.519
C2,3.415,2.190,0.256
C3,4.827,0.946,2.421
C4,2.983,-0.543,3.998
C5,1.421,0.653,5.743
C6,-0.297,-0.790,7.105
N7,-0.558,-3.288,6.846
C8,0.941,-4.412,5.159
C9,2.718,-3.139,3.704
S10,3.762,0.547,-2.629
C11,1.517,2.280,-4.561
C12,-1.111,1.238,-4.359
C13,-1.848,-0.807,-5.849
C14,-4.265,-1.808,-5.636
C15,-5.971,-0.773,-3.923
C16,-5.250,1.269,-2.437
C17,-2.829,2.272,-2.650
H18,6.307,-0.286,1.692
H19,5.682,2.451,3.534
H20,1.529,2.673,6.027
H21,-1.525,0.102,8.476
H22,0.710,-6.435,4.959
H23,3.871,-4.163,2.361
H24,1.612,4.239,-3.943
H25,2.237,2.141,-6.484
H26,-0.523,-1.616,-7.181
H27,-4.817,-3.391,-6.802
H28,-7.852,-1.551,-3.756
H29,-6.571,2.085,-1.110
H30,-2.256,3.848,-1.484

Bonds of each atom but hydrogen, with their lengths:
O1: C2 2.280
C2: O1 2.280, C3 2.869, S10 3.338
C3: C2 2.869, C4 2.847, H18 2.059, H19 2.058
C4: C3 2.847, C5 2.630, C9 2.626
C5: C4 2.630, C6 2.625, H20 2.043
C6: C5 2.625, N7 2.525, H21 2.045
N7: C6 2.525, C8 2.521
C8: N7 2.521, C9 2.626, H22 2.046
C9: C4 2.626, C8 2.626, H23 2.045
S10: C2 3.338, C11 3.432
C11: S10 3.432, C12 2.834, H24 2.056, H25 2.058
C12: C11 2.834, C13 2.635, C17 2.635
C13: C12 2.635, C14 2.625, H26 2.046
C14: C13 2.625, C15 2.630, H27 2.042
C15: C14 2.630, C16 2.626, H28 2.042
C16: C15 2.626, C17 2.629, H29 2.043
C17: C12 2.635, C16 2.629, H30 2.042

Angles: O1–C2–C3 123°, O1–C2–S10 124°, C3–C2–S10 113°, C2–C3–C4 109°, C3–C4–C5 121°, C3–C4–C9 121°, C5–C4–C9 118°, C4–C5–C6 119°, C5–C6–N7 124°, C6–N7–C8 117°, N7–C8–C9 124°, C4–C9–C8 119°, C2–S10–C11 100°, S10–C11–C12 112°, C11–C12–C13 120°, C11–C12–C17 120°, C13–C12–C17 119°, C12–C13–C14 121°, C13–C14–C15 120°, C14–C15–C16 120°, C15–C16–C17 120°, C12–C17–C16 120°

**CP(C)N[C@H](C(=O)O)C(F)(F)F**

atom,x (bohr),y (bohr),z (bohr)
C1,4.571,1.724,-2.287
P2,1.381,2.497,-1.208
C3,-0.210,2.399,-4.283
N4,0.601,-0.322,0.124
C5,-1.055,-0.509,2.248
C6,-0.399,-2.859,3.774
O7,0.465,-4.748,2.867
O8,-0.901,-2.564,6.237
C9,-3.842,-0.636,1.470
F10,-4.511,1.470,0.252
F11,-4.281,-2.579,-0.076
F12,-5.362,-0.882,3.467
H13,5.258,3.237,-3.504
H14,4.604,-0.043,-3.351
H15,5.829,1.561,-0.670
H16,-2.242,2.576,-4.023
H17,0.193,0.649,-5.297
H18,0.436,3.989,-5.426
H19,0.829,-1.971,-0.810
H20,-0.872,1.157,3.444
H21,-0.491,-4.146,7.053

Bonds of each atom but hydrogen, with their lengths:
C1: P2 3.455, H13 2.060, H14 2.063, H15 2.055
P2: C1 3.455, C3 3.464, N4 3.214
C3: P2 3.464, H16 2.056, H17 2.062, H18 2.062
N4: P2 3.214, C5 2.700, H19 1.909
C5: N4 2.700, C6 2.878, C9 2.896, H20 2.059
C6: C5 2.878, O7 2.267, O8 2.531
O7: C6 2.267
O8: C6 2.531, H21 1.827
C9: C5 2.896, F10 2.523, F11 2.522, F12 2.522
F10: C9 2.523
F11: C9 2.522
F12: C9 2.522

Angles: C1–P2–C3 98°, C1–P2–N4 99°, C3–P2–N4 103°, P2–N4–C5 122°, N4–C5–C6 110°, N4–C5–C9 112°, C6–C5–C9 109°, C5–C6–O7 124°, C5–C6–O8 112°, O7–C6–O8 124°, C5–C9–F10 110°, C5–C9–F11 111°, C5–C9–F12 112°, F10–C9–F11 108°, F10–C9–F12 108°, F11–C9–F12 108°

**COC(=O)/C(=C/CC(C)=O)C1CC1**

atom,x (bohr),y (bohr),z (bohr)
C1,1.909,-7.546,0.436
O2,1.798,-4.930,1.111
C3,1.079,-3.398,-0.775
O4,0.574,-4.155,-2.868
C5,1.024,-0.690,0.039
C6,0.796,1.002,-1.831
C7,0.802,3.817,-1.556
C8,-1.818,4.922,-2.011
C9,-2.988,4.463,-4.564
O10,-2.901,6.093,-0.371
C11,1.295,-0.127,2.777
C12,-0.311,1.832,4.071
C13,-0.774,-0.921,4.559
H14,0.060,-8.205,-0.169
H15,2.510,-8.525,2.132
H16,3.254,-7.836,-1.089
H17,0.589,0.245,-3.723
H18,1.438,4.410,0.301
H19,2.067,4.612,-2.985
H20,-4.764,5.479,-4.707
H21,-1.702,5.060,-6.058
H22,-3.325,2.445,-4.817
H23,3.188,-0.367,3.511
H24,-1.692,2.845,2.963
H25,0.566,2.936,5.546
H26,-0.224,-1.708,6.358
H27,-2.443,-1.750,3.725

Bonds of each atom but hydrogen, with their lengths:
C1: O2 2.704, H14 2.054, H15 2.048, H16 2.054
O2: C1 2.704, C3 2.534
C3: O2 2.534, O4 2.282, C5 2.828
O4: C3 2.282
C5: C3 2.828, C6 2.532, C11 2.808
C6: C5 2.532, C7 2.828, H17 2.048
C7: C6 2.828, C8 2.880, H18 2.051, H19 2.067
C8: C7 2.880, C9 2.846, O10 2.288
C9: C8 2.846, H20 2.051, H21 2.060, H22 2.062
O10: C8 2.288
C11: C5 2.808, C12 2.845, C13 2.844, H23 2.044
C12: C11 2.845, C13 2.834, H24 2.040, H25 2.040
C13: C11 2.844, C12 2.834, H26 2.039, H27 2.042

Angles: C1–O2–C3 114°, O2–C3–O4 123°, O2–C3–C5 112°, O4–C3–C5 125°, C3–C5–C6 115°, C3–C5–C11 118°, C6–C5–C11 126°, C5–C6–C7 126°, C6–C7–C8 111°, C7–C8–C9 117°, C7–C8–O10 121°, C9–C8–O10 122°, C5–C11–C12 122°, C5–C11–C13 119°, C12–C11–C13 60°, C11–C12–C13 60°, C11–C13–C12 60°

**O[C@@H]([C@H]1CO1)[C@H](O)COc1ccccc1**

atom,x (bohr),y (bohr),z (bohr)
O1,-3.274,-2.204,-3.986
C2,-4.335,-1.446,-1.662
C3,-6.462,-3.193,-0.905
C4,-8.080,-4.355,-2.805
O5,-6.055,-5.766,-1.658
C6,-2.326,-1.371,0.399
O7,-3.517,-0.443,2.606
C8,-0.141,0.307,-0.350
O9,1.497,0.352,1.776
C10,3.687,1.695,1.568
C11,4.382,3.052,-0.572
C12,6.686,4.336,-0.590
C13,8.275,4.278,1.491
C14,7.549,2.922,3.630
C15,5.269,1.638,3.677
H16,-3.276,-4.028,-3.960
H17,-5.081,0.463,-1.907
H18,-7.160,-2.960,1.003
H19,-9.950,-4.984,-2.279
H20,-7.782,-3.900,-4.776
H21,-1.612,-3.291,0.715
H22,-2.195,-0.061,3.794
H23,-0.824,2.214,-0.765
H24,0.820,-0.456,-2.005
H25,3.176,3.121,-2.215
H26,7.221,5.382,-2.259
H27,10.059,5.270,1.456
H28,8.767,2.862,5.267
H29,4.682,0.570,5.314

Bonds of each atom but hydrogen, with their lengths:
O1: C2 2.665, H16 1.824
C2: O1 2.665, C3 2.855, C6 2.879, H17 2.064
C3: C2 2.855, C4 2.753, O5 2.712, H18 2.045
C4: C3 2.753, O5 2.722, H19 2.042, H20 2.045
O5: C3 2.712, C4 2.722
C6: C2 2.879, O7 2.674, C8 2.855, H21 2.073
O7: C6 2.674, H22 1.818
C8: C6 2.855, O9 2.684, H23 2.068, H24 2.060
O9: C8 2.684, C10 2.577
C10: O9 2.577, C11 2.628, C15 2.637
C11: C10 2.628, C12 2.638, H25 2.039
C12: C11 2.638, C13 2.619, H26 2.041
C13: C12 2.619, C14 2.635, H27 2.042
C14: C13 2.635, C15 2.617, H28 2.041
C15: C10 2.637, C14 2.617, H29 2.041

Angles: O1–C2–C3 111°, O1–C2–C6 111°, C3–C2–C6 110°, C2–C3–C4 121°, C2–C3–O5 113°, C4–C3–O5 60°, C3–C4–O5 59°, C3–O5–C4 61°, C2–C6–O7 107°, C2–C6–C8 111°, O7–C6–C8 111°, C6–C8–O9 106°, C8–O9–C10 118°, O9–C10–C11 124°, O9–C10–C15 116°, C11–C10–C15 120°, C10–C11–C12 119°, C11–C12–C13 121°, C12–C13–C14 119°, C13–C14–C15 120°, C10–C15–C14 120°

**CSC[C@H](N=O)c1ccc(N)cc1**

atom,x (bohr),y (bohr),z (bohr)
C1,1.005,-0.594,-4.862
S2,-1.532,-2.870,-4.864
C3,-3.856,-1.330,-2.899
C4,-3.471,-1.767,-0.068
N5,-5.697,-0.576,1.221
O6,-7.014,-2.077,2.319
C7,-1.126,-0.550,0.960
C8,0.850,-2.026,1.873
C9,3.083,-0.929,2.705
C10,3.374,1.691,2.682
N11,5.649,2.800,3.414
C12,1.378,3.182,1.801
C13,-0.837,2.072,0.952
H14,2.326,-1.223,-6.306
H15,0.293,1.265,-5.380
H16,1.963,-0.502,-3.050
H17,-5.673,-2.119,-3.470
H18,-3.882,0.685,-3.325
H19,-3.497,-3.787,0.344
H20,0.659,-4.061,1.897
H21,4.612,-2.109,3.381
H22,6.684,1.756,4.619
H23,5.494,4.599,4.006
H24,1.575,5.217,1.778
H25,-2.357,3.259,0.277

Bonds of each atom but hydrogen, with their lengths:
C1: S2 3.408, H14 2.056, H15 2.057, H16 2.052
S2: C1 3.408, C3 3.411
C3: S2 3.411, C4 2.890, H17 2.062, H18 2.060
C4: C3 2.890, N5 2.835, C7 2.835, H19 2.062
N5: C4 2.835, O6 2.279
O6: N5 2.279
C7: C4 2.835, C8 2.630, C13 2.638
C8: C7 2.630, C9 2.623, H20 2.044
C9: C8 2.623, C10 2.636, H21 2.046
C10: C9 2.636, N11 2.635, C12 2.643
N11: C10 2.635, H22 1.901, H23 1.900
C12: C10 2.643, C13 2.619, H24 2.045
C13: C7 2.638, C12 2.619, H25 2.043

Angles: C1–S2–C3 102°, S2–C3–C4 114°, C3–C4–N5 106°, C3–C4–C7 114°, N5–C4–C7 108°, C4–N5–O6 113°, C4–C7–C8 120°, C4–C7–C13 121°, C8–C7–C13 118°, C7–C8–C9 121°, C8–C9–C10 120°, C9–C10–N11 121°, C9–C10–C12 119°, N11–C10–C12 120°, C10–C12–C13 121°, C7–C13–C12 121°